Computed conformers of CC(=O)n1cc2ncccc2c1[Si](C)(C)C (isolated molecules, atoms numbered as in the SMILES, hydrogens last, ±0.4 kJ/mol)

conformer	shape	ΔE (kJ/mol)
1	C1-C2-N4-C5 -1°; C11-C12-Si13-C14 1°	0.0
2	C1-C2-N4-C5 -149°; C11-C12-Si13-C14 -10°	30.5